Calculated geometry of C=C/C=C(\B(O)O)C(=O)c1ccc(F)cc1, C11H10BFO3 (isolated molecules, Å, at the energy minimum)

26
C=C/C=C(\B(O)O)C(=O)c1ccc(F)cc1 C11H10BFO3
B 1.6702 1.9506 1.4669
O 1.5063 3.2699 1.2206
C -1.9597 0.6401 -1.8483
H -3.4022 -0.0062 -3.3212
H 0.9029 -1.0190 -1.0990
C 0.6513 0.8815 0.9039
H 1.8879 -0.3653 3.0575
H 0.7055 3.4029 0.6887
H -0.0588 -2.6984 2.5872
C -2.4672 -0.2071 -2.8204
H 0.0090 -2.5307 -2.8635
C 0.7378 -2.1327 3.0532
H 3.2707 2.2961 2.4746
C 1.0900 -0.9241 2.5924
C -0.2390 1.3224 -0.2022
H 1.2355 -2.5789 3.9012
C 0.4191 -0.3387 1.4474
C -0.7548 0.3461 -1.2048
H -2.4881 1.5419 -1.5749
C -1.7377 -1.3369 -3.1544
O -0.5589 2.5035 -0.3095
C -0.5306 -1.6477 -2.5562
F -2.2182 -2.1563 -4.0987
C -0.0442 -0.7989 -1.5692
H -0.3702 -0.9544 1.0241
O 2.7433 1.5403 2.2047

Rotational constants (GHz): 0.881, 0.287, 0.234